Relaxed molecules: calculated positions (Å); atoms in the order of the SMILES, hydrogens last

atom x y z
O1 -2.070 -1.188 -0.917
C2 -1.509 -0.539 -0.082
N3 -1.958 0.300 0.912
C4 -0.657 0.680 1.382
Br5 -0.238 2.571 1.137
C6 -0.044 -0.303 0.345
C7 0.882 0.208 -0.707
C8 1.790 -0.713 -1.385
O9 2.268 0.176 -0.370
H10 -2.876 0.636 1.155
H11 -0.454 0.487 2.428
H12 0.389 -1.177 0.828
H13 0.570 1.103 -1.231
H14 1.784 -1.760 -1.109
H15 2.123 -0.483 -2.388

Bonds of each atom but hydrogen, with their lengths:
O1: C2 1.197
C2: O1 1.197, N3 1.376, C6 1.544
N3: C2 1.376, C4 1.435, H10 1.007
C4: N3 1.435, Br5 1.952, C6 1.555, H11 1.083
Br5: C4 1.952
C6: C2 1.544, C4 1.555, C7 1.492, H12 1.088
C7: C6 1.492, C8 1.460, O9 1.427, H13 1.083
C8: C7 1.460, O9 1.431, H14 1.083, H15 1.082
O9: C7 1.427, C8 1.431

Double bond: O1=C2

SMILES: O=C1N[C@H](Br)[C@@H]1[C@@H]1CO1


atom x y z
C1 2.766 -1.962 3.062
C2 2.545 -0.770 2.250
C3 2.357 0.205 1.568
C4 2.134 1.392 0.748
O5 0.737 1.700 0.623
C6 0.081 0.977 -0.311
O7 0.615 0.165 -1.029
C8 -1.340 1.312 -0.343
C9 -2.181 0.723 -1.212
S10 -1.773 -0.475 -2.391
C11 -3.413 -0.706 -3.111
H12 2.658 -2.862 2.460
H13 3.767 -1.953 3.489
H14 2.049 -2.007 3.878
H15 2.570 2.269 1.217
H16 2.562 1.254 -0.242
H17 -1.710 2.047 0.354
H18 -3.227 1.006 -1.194
H19 -4.122 -1.053 -2.364
H20 -3.306 -1.470 -3.876
H21 -3.770 0.210 -3.575

Bonds of each atom but hydrogen, with their lengths:
C1: C2 1.459, H12 1.088, H13 1.088, H14 1.087
C2: C1 1.459, C3 1.205
C3: C2 1.205, C4 1.460
C4: C3 1.460, O5 1.436, H15 1.086, H16 1.087
O5: C4 1.436, C6 1.351
C6: O5 1.351, O7 1.208, C8 1.460
O7: C6 1.208
C8: C6 1.460, C9 1.345, H17 1.078
C9: C8 1.345, S10 1.730, H18 1.084
S10: C9 1.730, C11 1.806
C11: S10 1.806, H19 1.087, H20 1.086, H21 1.087

Double bonds: C6=O7, C8=C9
Triple bond: C2#C3

SMILES: CC#CCOC(=O)/C=C\SC


atom x y z
C1 -3.229 -3.548 1.620
S2 -3.421 -2.496 0.177
C3 -2.119 -1.351 0.506
O4 -1.417 -1.439 1.497
C5 -1.997 -0.310 -0.531
C6 -0.910 0.458 -0.694
C7 0.351 0.385 0.137
O8 0.117 0.917 1.433
C9 1.535 1.133 -0.489
C10 1.802 0.567 -1.883
C11 1.260 2.633 -0.571
C12 2.764 0.898 0.386
H13 -3.311 -2.951 2.523
H14 -4.027 -4.283 1.578
H15 -2.262 -4.042 1.595
H16 -2.846 -0.194 -1.193
H17 -0.946 1.193 -1.488
H18 0.637 -0.670 0.225
H19 -0.443 0.266 1.872
H20 1.970 -0.511 -1.841
H21 2.695 1.030 -2.306
H22 0.977 0.755 -2.570
H23 0.411 2.859 -1.217
H24 1.054 3.040 0.417
H25 2.130 3.144 -0.983
H26 2.990 -0.167 0.460
H27 3.632 1.399 -0.045
H28 2.602 1.282 1.391

Bonds of each atom but hydrogen, with their lengths:
C1: S2 1.796, H13 1.086, H14 1.086, H15 1.086
S2: C1 1.796, C3 1.765
C3: S2 1.765, O4 1.218, C5 1.474
O4: C3 1.218
C5: C3 1.474, C6 1.341, H16 1.083
C6: C5 1.341, C7 1.512, H17 1.083
C7: C6 1.512, O8 1.420, C9 1.534, H18 1.097
O8: C7 1.420, H19 0.964
C9: C7 1.534, C10 1.528, C11 1.527, C12 1.527
C10: C9 1.528, H20 1.092, H21 1.091, H22 1.090
C11: C9 1.527, H23 1.091, H24 1.088, H25 1.090
C12: C9 1.527, H26 1.091, H27 1.091, H28 1.088

Double bonds: C3=O4, C5=C6

SMILES: CSC(=O)/C=C\[C@H](O)C(C)(C)C


atom x y z
N1 2.364 -4.850 1.132
C2 1.856 -3.844 0.866
C3 1.229 -2.597 0.534
C4 0.398 -1.967 1.462
C5 -0.207 -0.765 1.139
C6 0.009 -0.178 -0.114
C7 -0.618 1.062 -0.443
C8 -1.160 2.108 -0.715
C9 -1.791 3.381 -1.023
S10 -2.080 4.414 0.449
C11 0.844 -0.816 -1.037
C12 1.451 -2.019 -0.717
H13 0.233 -2.422 2.428
H14 -0.852 -0.270 1.850
H15 -1.202 3.935 -1.749
H16 -2.779 3.221 -1.451
H17 -0.797 4.484 0.821
H18 1.011 -0.362 -2.003
H19 2.095 -2.515 -1.428

Bonds of each atom but hydrogen, with their lengths:
N1: C2 1.158
C2: N1 1.158, C3 1.435
C3: C2 1.435, C4 1.396, C12 1.396
C4: C3 1.396, C5 1.384, H13 1.080
C5: C4 1.384, C6 1.400, H14 1.080
C6: C5 1.400, C7 1.428, C11 1.399
C7: C6 1.428, C8 1.209
C8: C7 1.209, C9 1.454
C9: C8 1.454, S10 1.821, H15 1.087, H16 1.089
S10: C9 1.821, H17 1.338
C11: C6 1.399, C12 1.385, H18 1.080
C12: C3 1.396, C11 1.385, H19 1.080

Triple bonds: N1#C2, C7#C8
Aromatic bonds: C3:C4, C3:C12, C4:C5, C5:C6, C6:C11, C11:C12

SMILES: N#Cc1ccc(C#CCS)cc1